Calculated conformers (isolated molecules, atoms numbered as in the SMILES, hydrogens last, machine-learned potential, ±0.1 kcal/mol)

**CC(C)(C)/C=C/[C@@H](O)S(C)(=O)=O**

conformer	shape	ΔE (kcal/mol)
1	C1-C2-C5-C6 122°; C5-C6-C7-O8 -2°; C6-C7-O8-H25 174°; C6-C7-S9-C10 -56°	0.00
2	C1-C2-C5-C6 -120°; C5-C6-C7-O8 149°; C6-C7-O8-H25 170°; C6-C7-S9-C10 -50°; hydrogen bond O8-H···O12 2.27 Å	0.81
3	C1-C2-C5-C6 -121°; C5-C6-C7-O8 3°; C6-C7-O8-H25 64°; C6-C7-S9-C10 169°	1.03
4	C1-C2-C5-C6 -120°; C5-C6-C7-O8 129°; C6-C7-O8-H25 61°; C6-C7-S9-C10 175°	1.65
5	C1-C2-C5-C6 120°; C5-C6-C7-O8 129°; C6-C7-O8-H25 165°; C6-C7-S9-C10 78°; hydrogen bond O8-H···O11 2.25 Å	2.49

**CC(C)(C)/C=C\[C@@H](O)S(C)(=O)=O**

conformer	shape	ΔE (kcal/mol)
1	C1-C2-C5-C6 108°; C5-C6-C7-O8 152°; C6-C7-O8-H25 172°; C6-C7-S9-C10 -50°	0.00
2	C1-C2-C5-C6 -61°; C5-C6-C7-O8 130°; C6-C7-O8-H25 169°; C6-C7-S9-C10 -49°; hydrogen bond O8-H···O11 2.24 Å	1.67
3	C1-C2-C5-C6 179°; C5-C6-C7-O8 124°; C6-C7-O8-H25 57°; C6-C7-S9-C10 177°	2.22
4	C1-C2-C5-C6 -113°; C5-C6-C7-O8 82°; C6-C7-O8-H25 52°; C6-C7-S9-C10 177°	2.60
5	C1-C2-C5-C6 -180°; C5-C6-C7-O8 -2°; C6-C7-O8-H25 172°; C6-C7-S9-C10 -57°; hydrogen bond O8-H···O11 2.26 Å	3.35